# Dissociation curves, calculated (gas phase, molecules kept rigid in the shapes that they have in contact, zero with the same shapes far apart, ±0.1 kcal/mol)

## CC and CC(C)C, C···C

| distance (Å) | interaction energy (kcal/mol) |
| --- | --- |
| 3.38 | -0.6 |
| 3.58 | -1.4 |
| 3.78 | -1.6 |
| 3.98 | -1.5 |
| 4.18 | -1.3 |
| 4.48 | -1.0 |
| 4.78 | -0.7 |
| 5.28 | -0.4 |
| 5.78 | -0.2 |
| 6.78 | -0.1 |
| 7.78 | 0.0 |
| 9.78 | 0.0 |

## O=S(=O)(O)CBr and N, H···N

| distance (Å) | interaction energy (kcal/mol) |
| --- | --- |
| 1.16 | -4.8 |
| 1.36 | -18.0 |
| 1.56 | -20.8 |
| 1.76 | -19.4 |
| 1.96 | -16.6 |
| 2.26 | -12.2 |
| 2.56 | -8.7 |
| 3.06 | -4.9 |
| 3.56 | -2.9 |
| 4.56 | -1.1 |
| 5.56 | -0.5 |
| 7.56 | -0.2 |

## Clc1ccco1 and O, O···O

| distance (Å) | interaction energy (kcal/mol) |
| --- | --- |
| 2.49 | -1.0 |
| 2.69 | -3.3 |
| 2.89 | -3.8 |
| 3.09 | -3.6 |
| 3.29 | -3.1 |
| 3.59 | -2.3 |
| 3.89 | -1.7 |
| 4.39 | -1.0 |
| 4.89 | -0.6 |
| 5.89 | -0.3 |
| 6.89 | -0.2 |
| 8.89 | -0.1 |

## C#C[SiH3] and CBr, Si···Br

| distance (Å) | interaction energy (kcal/mol) |
| --- | --- |
| 3.37 | -1.3 |
| 3.57 | -2.3 |
| 3.77 | -2.6 |
| 3.97 | -2.4 |
| 4.17 | -2.1 |
| 4.47 | -1.6 |
| 4.77 | -1.2 |
| 5.27 | -0.7 |
| 5.77 | -0.4 |
| 6.77 | -0.1 |
| 7.77 | -0.1 |
| 9.77 | 0.0 |